Torsional energies, calculated (gas phase, the rest relaxed at each angle, atoms numbered as in the SMILES, hydrogens last, ±0.4 kJ/mol)

O=NCCF

N2-C3-C4-F5 angle (degrees)	relative energy (kJ/mol)
-120	10.6
-60	0.9
0	28.4
60	0.9
120	10.6
180	5.9

C[S@@](=O)[C@@H]1CC[C@@H]([Si](C)(C)C)C1

C6-C7-Si8-C9 angle (degrees)	relative energy (kJ/mol)
-120	9.2
-60	0.0
0	9.2
60	0.0
120	9.2
180	0.0

CS(=O)(=O)c1ccn[nH]1

C1-S2-C5-C6 angle (degrees)	relative energy (kJ/mol)
-120	8.6
-60	1.8
0	15.7
60	1.8
120	8.6
180	27.2

O=CCCCl

C2-C3-C4-Cl5 angle (degrees)	relative energy (kJ/mol)
-120	11.1
-60	5.2
0	25.2
60	5.2
120	11.1
180	0.0

O=C(Br)Cc1ccc(Cl)cc1

O1-C2-C4-C5 angle (degrees)	relative energy (kJ/mol)
-120	0.8
-60	5.2
0	1.4
60	5.2
120	0.8
180	8.2